Calculated vibrations of Cc1oc(Cl)cc1OC(=O)c1c(O)csc1C=O, C11H7ClO5S (isolated molecules, harmonic)

Harmonic vibrations (cm^-1): 16, 32, 49, 63, 99, 125, 131, 133, 173, 197, 207, 231, 251, 267, 284, 314, 378, 392, 430, 464, 494, 512, 535, 568, 631, 641, 649, 669, 677, 689, 762, 781, 796, 802, 843, 906, 949, 956, 999, 1004, 1066, 1068, 1123, 1158, 1190, 1225, 1261, 1268, 1276, 1372, 1396, 1411, 1442, 1482, 1485, 1492, 1500, 1579, 1604, 1707, 1718, 1751, 3049, 3050, 3118, 3144, 3260, 3297, 3608
Zero-point energy: 103.2 kcal/mol
Entropy at 298.15 K (vibrations below 60 cm^-1 counted as 60): 553.2 J/(mol K)
Rotational constants (GHz): 0.714, 0.167, 0.143